Computed isomers (isolated molecules, 298.15 K):

**C11H21NO2S (±0.7 kcal/mol)**

| isomer | enthalpy above the lowest of these (kcal/mol) |
| --- | --- |
| CS[C@@H](CC(C)(C)C)C(=O)NCC(C)=O | 0.0 |
| NS(=O)(=O)[C@@H]1CC[C@@H]2CCCCCC[C@H]21 | 10.9 |
| C[C@@H]1CC[C@H]2CCS[C@@]2(N(C)CO)CO1 | 30.2 |
| CS(=O)(=O)[C@@H]1CC[C@H]2CCCCC[C@@H]2N1 | 16.2 |
| CS(=O)(=O)[C@@]12CCCC[C@@H]1CC[C@H]2CN | 14.5 |
| CC[C@@H]1CCC[C@@H]2C[C@@H](S(C)(=O)=O)N[C@H]12 | 14.2 |

**C8H10N2O2S (±0.2 kcal/mol)**

| isomer | enthalpy above the lowest of these (kcal/mol) |
| --- | --- |
| C[S@@](=O)[C@@H](Cc1ccncc1)N=O | 0.0 |
| C[S@@](=O)[C@H](Cc1ccncc1)N=O | 0.9 |

**C8H11Cl (±0.19 kcal/mol)**

| isomer | enthalpy above the lowest of these (kcal/mol) |
| --- | --- |
| C=CC/C=C/C(=C)CCl | 0.0 |
| C=CC/C=C\C(=C)CCl | 3.5 |

**C13H21F3O (±0.3 kcal/mol)**

| isomer | enthalpy above the lowest of these (kcal/mol) |
| --- | --- |
| CC[C@@H]1C[C@@H](OC(F)(F)F)C[C@@H]2CCCC[C@H]12 | 7.7 |
| CC[C@@H]1C[C@@H](OC(F)(F)F)C[C@H]2CCCC[C@H]12 | 7.4 |
| CC[C@@H]1C[C@@H](OC(F)(F)F)C[C@@H]2CCCC[C@@H]12 | 0.0 |
| CC[C@@H]1C[C@@H](OC(F)(F)F)C[C@H]2CCCC[C@@H]12 | 2.6 |

**C5H8N2O2 (±0.4 kcal/mol)**

| isomer | enthalpy above the lowest of these (kcal/mol) |
| --- | --- |
| CC(=O)O/N=C/C=C\N | 51.1 |
| NC(=O)/N=C/C=C/CO | 26.6 |
| NC/C=C/C=N/C(=O)O | 28.1 |
| NC/N=C/C=C/C(=O)O | 29.1 |
| NC(=O)/C=C\CC(N)=O | 0.0 |

**C2H4BrF (±0.2 kcal/mol)**

| isomer | enthalpy above the lowest of these (kcal/mol) |
| --- | --- |
| C[C@@H](F)Br | 0.0 |
| FCCBr | 3.9 |